Calculated bond dissociation enthalpy by substituent (gas phase, 298.15 K, machine-learned potential, ±0.5 kcal/mol)

substituent,molecule,product,bond dissociation enthalpy (kcal/mol)
methylthio,CSC1CCN(C(C)(C)C)CC1,CSC1C[CH]N(C(C)(C)C)CC1 + [H],90.3
hydroxy,CC(C)(C)N1CCC(O)CC1,CC(C)(C)N1[CH]CC(O)CC1 + [H],90.4
formyl,CC(C)(C)N1CCC(C=O)CC1,CC(C)(C)N1[CH]CC(C=O)CC1 + [H],90.6
chloro,CC(C)(C)N1CCC(Cl)CC1,CC(C)(C)N1[CH]CC(Cl)CC1 + [H],90.8
acetyl,CC(=O)C1CCN(C(C)(C)C)CC1,CC(=O)C1C[CH]N(C(C)(C)C)CC1 + [H],90.9
methoxy,COC1CCN(C(C)(C)C)CC1,COC1C[CH]N(C(C)(C)C)CC1 + [H],90.9
carbamoyl,CC(C)(C)N1CCC(C(N)=O)CC1,CC(C)(C)N1[CH]CC(C(N)=O)CC1 + [H],91.0
methoxycarbonyl,COC(=O)C1CCN(C(C)(C)C)CC1,COC(=O)C1C[CH]N(C(C)(C)C)CC1 + [H],91.0
amino,CC(C)(C)N1CCC(N)CC1,CC(C)(C)N1[CH]CC(N)CC1 + [H],91.1
dimethylamino,CN(C)C1CCN(C(C)(C)C)CC1,CN(C)C1C[CH]N(C(C)(C)C)CC1 + [H],91.1
aminomethyl,CC(C)(C)N1CCC(CN)CC1,CC(C)(C)N1[CH]CC(CN)CC1 + [H],91.1
isopropyl,CC(C)C1CCN(C(C)(C)C)CC1,CC(C)C1C[CH]N(C(C)(C)C)CC1 + [H],91.1
mercapto,CC(C)(C)N1CCC(S)CC1,CC(C)(C)N1[CH]CC(S)CC1 + [H],91.2
benzyl,CC(C)(C)N1CCC(Cc2ccccc2)CC1,CC(C)(C)N1[CH]CC(Cc2ccccc2)CC1 + [H],91.2
cyano,CC(C)(C)N1CCC(C#N)CC1,CC(C)(C)N1[CH]CC(C#N)CC1 + [H],91.2
nitro,CC(C)(C)N1CCC([N+](=O)[O-])CC1,CC(C)(C)N1[CH]CC([N+](=O)[O-])CC1 + [H],91.2
acetoxy,CC(=O)OC1CCN(C(C)(C)C)CC1,CC(=O)OC1C[CH]N(C(C)(C)C)CC1 + [H],91.2
methylsulfonyl,CC(C)(C)N1CCC(S(C)(=O)=O)CC1,CC(C)(C)N1[CH]CC(S(C)(=O)=O)CC1 + [H],91.2
bromo,CC(C)(C)N1CCC(Br)CC1,CC(C)(C)N1[CH]CC(Br)CC1 + [H],91.2
tert-butyl,CC(C)(C)C1CCN(C(C)(C)C)CC1,CC(C)(C)C1C[CH]N(C(C)(C)C)CC1 + [H],91.2
vinyl,C=CC1CCN(C(C)(C)C)CC1,C=CC1C[CH]N(C(C)(C)C)CC1 + [H],91.2
phenyl,CC(C)(C)N1CCC(c2ccccc2)CC1,CC(C)(C)N1[CH]CC(c2ccccc2)CC1 + [H],91.3
methyl,CC1CCN(C(C)(C)C)CC1,CC1C[CH]N(C(C)(C)C)CC1 + [H],91.3
ethyl,CCC1CCN(C(C)(C)C)CC1,CCC1C[CH]N(C(C)(C)C)CC1 + [H],91.3
fluoro,CC(C)(C)N1CCC(F)CC1,CC(C)(C)N1[CH]CC(F)CC1 + [H],91.3
H,CC(C)(C)N1CCCCC1,CC(C)(C)N1[CH]CCCC1 + [H],91.3
trifluoromethyl,CC(C)(C)N1CCC(C(F)(F)F)CC1,CC(C)(C)N1[CH]CC(C(F)(F)F)CC1 + [H],91.4
hydroxymethyl,CC(C)(C)N1CCC(CO)CC1,CC(C)(C)N1[CH]CC(CO)CC1 + [H],91.4
cyclopropyl,CC(C)(C)N1CCC(C2CC2)CC1,CC(C)(C)N1[CH]CC(C2CC2)CC1 + [H],92.3
carboxy,CC(C)(C)N1CCC(C(=O)O)CC1,CC(C)(C)N1[CH]CC(C(=O)O)CC1 + [H],92.4
acetamido,CC(=O)NC1CCN(C(C)(C)C)CC1,CC(=O)NC1C[CH]N(C(C)(C)C)CC1 + [H],93.5

substituent,molecule,product,bond dissociation enthalpy (kcal/mol)
bromo,N#CC(N)CBr,[C]#N + N[CH]CBr,104.2
nitro,N#CC(N)C[N+](=O)[O-],[C]#N + N[CH]C[N+](=O)[O-],105.8
chloro,N#CC(N)CCl,[C]#N + N[CH]CCl,107.3
trifluoromethyl,N#CC(N)CC(F)(F)F,[C]#N + N[CH]CC(F)(F)F,108.0
acetoxy,CC(=O)OCC(N)C#N,CC(=O)OC[CH]N + [C]#N,108.3
fluoro,N#CC(N)CF,[C]#N + N[CH]CF,108.9
cyano,N#CCC(N)C#N,N#CC[CH]N + [C]#N,109.0
dihydroxyboryl,N#CC(N)CB(O)O,[C]#N + N[CH]CB(O)O,109.8
dimethylamino,CN(C)CC(N)C#N,CN(C)C[CH]N + [C]#N,110.2
carboxy,N#CC(N)CC(=O)O,[C]#N + N[CH]CC(=O)O,110.5
silyl,N#CC(N)C[SiH3],[C]#N + N[CH]C[SiH3],110.6
phenoxy,N#CC(N)COc1ccccc1,[C]#N + N[CH]COc1ccccc1,110.7
mercapto,N#CC(N)CS,[C]#N + N[CH]CS,110.8
carbamoyl,N#CC(N)CC(N)=O,[C]#N + N[CH]CC(N)=O,110.8
difluoromethyl,N#CC(N)CC(F)F,[C]#N + N[CH]CC(F)F,110.9
methoxycarbonyl,COC(=O)CC(N)C#N,COC(=O)C[CH]N + [C]#N,110.9
acetyl,CC(=O)CC(N)C#N,CC(=O)C[CH]N + [C]#N,111.0
tert-butyl,CC(C)(C)CC(N)C#N,CC(C)(C)C[CH]N + [C]#N,111.0
isopropenyl,C=C(C)CC(N)C#N,C=C(C)C[CH]N + [C]#N,111.3
ethynyl,C#CCC(N)C#N,C#CC[CH]N + [C]#N,111.4
cyanomethyl,N#CCCC(N)C#N,N#CCC[CH]N + [C]#N,111.5
2-thienyl,N#CC(N)Cc1cccs1,[C]#N + N[CH]Cc1cccs1,111.7
4-pyridyl,N#CC(N)Cc1ccncc1,[C]#N + N[CH]Cc1ccncc1,111.9
carboxymethyl,N#CC(N)CCC(=O)O,[C]#N + N[CH]CCC(=O)O,112.0
trimethylsilyl,C[Si](C)(C)CC(N)C#N,C[Si](C)(C)C[CH]N + [C]#N,112.0
methoxymethyl,COCCC(N)C#N,COCC[CH]N + [C]#N,112.1
propynyl,CC#CCC(N)C#N,CC#CC[CH]N + [C]#N,112.2
4-chlorophenyl,N#CC(N)Cc1ccc(Cl)cc1,[C]#N + N[CH]Cc1ccc(Cl)cc1,112.3
propargyl,C#CCCC(N)C#N,C#CCC[CH]N + [C]#N,112.3
H,CC(N)C#N,C[CH]N + [C]#N,112.4
4-fluorophenyl,N#CC(N)Cc1ccc(F)cc1,[C]#N + N[CH]Cc1ccc(F)cc1,112.5
phenyl,N#CC(N)Cc1ccccc1,[C]#N + N[CH]Cc1ccccc1,112.6
4-methylphenyl,Cc1ccc(CC(N)C#N)cc1,Cc1ccc(C[CH]N)cc1 + [C]#N,112.8
hydroxymethyl,N#CC(N)CCO,[C]#N + N[CH]CCO,113.2
ethyl,CCCC(N)C#N,CCC[CH]N + [C]#N,113.2
benzyl,N#CC(N)CCc1ccccc1,[C]#N + N[CH]CCc1ccccc1,113.3
cyclobutyl,N#CC(N)CC1CCC1,[C]#N + N[CH]CC1CCC1,113.4
methyl,CCC(N)C#N,CC[CH]N + [C]#N,113.4
allyl,C=CCCC(N)C#N,C=CCC[CH]N + [C]#N,113.5
aminomethyl,N#CC(N)CCN,[C]#N + N[CH]CCN,114.0

substituent,molecule,product,bond dissociation enthalpy (kcal/mol)
vinyl,C=CC(Cl)Cl,C=C[C](Cl)Cl + [H],83.0
2-furyl,ClC(Cl)c1ccco1,Cl[C](Cl)c1ccco1 + [H],83.2
ethynyl,C#CC(Cl)Cl,C#C[C](Cl)Cl + [H],84.7
propynyl,CC#CC(Cl)Cl,CC#C[C](Cl)Cl + [H],84.7
formyl,O=CC(Cl)Cl,O=C[C](Cl)Cl + [H],85.8
acetyl,CC(=O)C(Cl)Cl,CC(=O)[C](Cl)Cl + [H],87.3
carboxy,O=C(O)C(Cl)Cl,O=C(O)[C](Cl)Cl + [H],87.8
carbamoyl,NC(=O)C(Cl)Cl,NC(=O)[C](Cl)Cl + [H],89.6
silyl,[SiH3]C(Cl)Cl,[SiH3][C](Cl)Cl + [H],90.1
trimethylsilyl,C[Si](C)(C)C(Cl)Cl,C[Si](C)(C)[C](Cl)Cl + [H],90.5
methylthio,CSC(Cl)Cl,CS[C](Cl)Cl + [H],90.9
nitro,O=[N+]([O-])C(Cl)Cl,O=[N+]([O-])[C](Cl)Cl + [H],92.3
amino,NC(Cl)Cl,N[C](Cl)Cl + [H],92.8
chloro,ClC(Cl)Cl,Cl[C](Cl)Cl + [H],93.2
bromo,ClC(Cl)Br,Cl[C](Cl)Br + [H],93.3
2-thienyl,ClC(Cl)c1cccs1,Cl[C](Cl)c1cccs1 + [H],93.7
cyclopropyl,ClC(Cl)C1CC1,Cl[C](Cl)C1CC1 + [H],93.8
chloromethyl,ClCC(Cl)Cl,ClC[C](Cl)Cl + [H],94.0
oxiranyl,ClC(Cl)C1CO1,Cl[C](Cl)C1CO1 + [H],94.1
phenoxy,ClC(Cl)Oc1ccccc1,Cl[C](Cl)Oc1ccccc1 + [H],94.3
methylsulfonyl,CS(=O)(=O)C(Cl)Cl,CS(=O)(=O)[C](Cl)Cl + [H],94.5
cyclobutyl,ClC(Cl)C1CCC1,Cl[C](Cl)C1CCC1 + [H],95.0
methoxymethyl,COCC(Cl)Cl,COC[C](Cl)Cl + [H],95.1
allyl,C=CCC(Cl)Cl,C=CC[C](Cl)Cl + [H],95.2
phenyl,ClC(Cl)c1ccccc1,Cl[C](Cl)c1ccccc1 + [H],95.3
4-methylphenyl,Cc1ccc(C(Cl)Cl)cc1,Cc1ccc([C](Cl)Cl)cc1 + [H],95.3
4-(trifluoromethyl)phenyl,FC(F)(F)c1ccc(C(Cl)Cl)cc1,FC(F)(F)c1ccc([C](Cl)Cl)cc1 + [H],95.3
2-oxopropyl,CC(=O)CC(Cl)Cl,CC(=O)C[C](Cl)Cl + [H],95.4
4-pyridyl,ClC(Cl)c1ccncc1,Cl[C](Cl)c1ccncc1 + [H],95.4
trifluoromethyl,FC(F)(F)C(Cl)Cl,FC(F)(F)[C](Cl)Cl + [H],95.6
cyanomethyl,N#CCC(Cl)Cl,N#CC[C](Cl)Cl + [H],95.6
carboxymethyl,O=C(O)CC(Cl)Cl,O=C(O)C[C](Cl)Cl + [H],95.7
acetamido,CC(=O)NC(Cl)Cl,CC(=O)N[C](Cl)Cl + [H],95.7
2-hydroxyethyl,OCCC(Cl)Cl,OCC[C](Cl)Cl + [H],95.7
H,ClCCl,Cl[CH]Cl + [H],95.8
difluoromethyl,FC(F)C(Cl)Cl,FC(F)[C](Cl)Cl + [H],95.8
propargyl,C#CCC(Cl)Cl,C#CC[C](Cl)Cl + [H],95.9
trifluoromethoxy,FC(F)(F)OC(Cl)Cl,FC(F)(F)O[C](Cl)Cl + [H],96.1
hydroxy,OC(Cl)Cl,O[C](Cl)Cl + [H],96.2
acetoxy,CC(=O)OC(Cl)Cl,CC(=O)O[C](Cl)Cl + [H],97.7